# Calculated isomers of C10H14O (gas phase, 298.15 K, ±2 kJ/mol)

isomer,enthalpy above the lowest of these (kJ/mol)
Cc1cc(C)c(C)c(CO)c1,0
CC(C)c1ccc(CO)cc1,14
c1coc(C2CCCCC2)c1 ((2-furyl)cyclohexane),45
COCCc1ccc(C)cc1,53
C=C(C)C=C=CCCC(C)=O,191
C=C/C=C(\CC(C)=O)C1CC1,192